Calculated vibrations (isolated molecules, harmonic):

O=C(/C=C(\O)C(=O)O)Cc1ccco1, C9H8O5

Frequencies (harmonic, cm-1): 18, 38, 49, 72, 136, 144, 150, 251, 299, 317, 376, 428, 488, 536, 556, 610, 624, 629, 656, 720, 753, 783, 791, 827, 855, 882, 889, 899, 914, 917, 939, 971, 1032, 1101, 1120, 1154, 1181, 1216, 1244, 1254, 1292, 1326, 1383, 1407, 1424, 1441, 1453, 1549, 1645, 1660, 1708, 1843, 3058, 3118, 3176, 3238, 3258, 3270, 3295, 3740
Zero-point energy: 101.6 kcal/mol
Entropy at 298.15 K (vibrations below 60 cm^-1 counted as 60): 469.2 J/(mol K)
Rotational constants (GHz): 1.189, 0.385, 0.322

O=C(/C=C(\O)C(F)(F)F)CCCO, C7H9F3O3

Frequencies (harmonic, cm-1): 16, 32, 79, 105, 116, 145, 149, 236, 277, 296, 305, 344, 356, 399, 439, 507, 523, 582, 592, 646, 728, 733, 813, 828, 858, 904, 917, 936, 957, 1036, 1085, 1117, 1129, 1148, 1190, 1213, 1238, 1240, 1297, 1317, 1371, 1389, 1400, 1429, 1437, 1456, 1472, 1486, 1523, 1666, 1714, 3024, 3030, 3054, 3080, 3084, 3105, 3247, 3258, 3818
Zero-point energy: 102.7 kcal/mol
Entropy at 298.15 K (vibrations below 60 cm^-1 counted as 60): 474.7 J/(mol K)
Rotational constants (GHz): 1.814, 0.337, 0.332